Calculated tautomers (isolated molecules, 298.15 K, machine-learned potential, ±0.7 kcal/mol)

{"tautomer_a": "C[Si](C)(C)c1c2cc(O)ccc2cn1CBr", "tautomer_b": "C[Si](C)(C)c1c2c(cn1CBr)C=CC(=O)C2", "delta_h_a_to_b_kcal_per_mol": 3.4, "delta_g_a_to_b_kcal_per_mol": 3.0}